## Calculated effects of one substituent (isolated molecules, 298.15 K, ±3 kJ/mol)

### Bond dissociation enthalpy

substituent  molecule                       product                                bond dissociation enthalpy (kJ/mol)
methyl       CCC(=O)Nc1cccc(-c2ccccc2)c1    CCC(=O)Nc1c[c]cc(-c2ccccc2)c1 + [H]    471
formyl       O=CCC(=O)Nc1cccc(-c2ccccc2)c1  O=CCC(=O)Nc1c[c]cc(-c2ccccc2)c1 + [H]  471
H            CC(=O)Nc1cccc(-c2ccccc2)c1     CC(=O)Nc1c[c]cc(-c2ccccc2)c1 + [H]     472
ethyl        CCCC(=O)Nc1cccc(-c2ccccc2)c1   CCCC(=O)Nc1c[c]cc(-c2ccccc2)c1 + [H]   472
methylthio   CSCC(=O)Nc1cccc(-c2ccccc2)c1   CSCC(=O)Nc1c[c]cc(-c2ccccc2)c1 + [H]   472
fluoro       O=C(CF)Nc1cccc(-c2ccccc2)c1    O=C(CF)Nc1c[c]cc(-c2ccccc2)c1 + [H]    472
bromo        O=C(CBr)Nc1cccc(-c2ccccc2)c1   O=C(CBr)Nc1c[c]cc(-c2ccccc2)c1 + [H]   472
cyano        N#CCC(=O)Nc1cccc(-c2ccccc2)c1  N#CCC(=O)Nc1c[c]cc(-c2ccccc2)c1 + [H]  472

substituent      molecule         product                    bond dissociation enthalpy (kJ/mol)
trifluoromethyl  OCC(Br)C(F)(F)F  [OH] + [CH2]C(Br)C(F)(F)F  389
methoxy          COC(Br)CO        [CH2]C(Br)OC + [OH]        389
2-furyl          OCC(Br)c1ccco1   [OH] + [CH2]C(Br)c1ccco1   390
ethyl            CCC(Br)CO        [CH2]C(Br)CC + [OH]        391
aminomethyl      NCC(Br)CO        [CH2]C(Br)CN + [OH]        391
propargyl        C#CCC(Br)CO      C#CCC([CH2])Br + [OH]      392
2-thienyl        OCC(Br)c1cccs1   [OH] + [CH2]C(Br)c1cccs1   392
methoxymethyl    COCC(Br)CO       [CH2]C(Br)COC + [OH]       393

### Loss of water

substituent    molecule              product                   reaction enthalpy (kJ/mol)
tert-butyl     CC(C)(C)C(CO)CCCl     C=C(CCCl)C(C)(C)C + O     24
4-aminophenyl  Nc1ccc(C(CO)CCCl)cc1  C=C(CCCl)c1ccc(N)cc1 + O  30
4-pyridyl      OCC(CCCl)c1ccncc1     C=C(CCCl)c1ccncc1 + O     30
methylthio     CSC(CO)CCCl           C=C(CCCl)SC + O           32
hydroxymethyl  OCC(CO)CCCl           C=C(CO)CCCl + O           33
H              OCCCCCl               C=CCCCl + O               38
aminomethyl    NCC(CO)CCCl           C=C(CN)CCCl + O           39